Conformers, computed (isolated molecules, atoms numbered as in the SMILES, hydrogens last, machine-learned potential, ±0.4 kJ/mol)

Nc1ncc(S(=O)(=O)[C@@]23CCCCCN[C@@H]2CCSC3)cn1

conformer: shape, relative energy (kJ/mol)
1: H23-N1-C2-N3 9°; C4-C5-S6-O7 -156°; C5-S6-C9-C10 53°, 0.0
2: H23-N1-C2-N3 -170°; C4-C5-S6-O7 147°; C5-S6-C9-C10 73°; S6 on C9 axial; C10 on C9 equatorial; N15 on C16 axial, 2.1
3: H23-N1-C2-N3 -11°; C4-C5-S6-O7 155°; C5-S6-C9-C10 -47°; S6 on C9 axial; C10 on C9 equatorial; N15 on C16 axial, 5.5
4: H23-N1-C2-N3 -10°; C4-C5-S6-O7 22°; C5-S6-C9-C10 172°, 6.4

Nc1ncc(S(=O)(=O)[C@@]23CCCCCN[C@H]2CCSC3)cn1

1: H23-N1-C2-N3 -168°; C4-C5-S6-O7 152°; C5-S6-C9-C10 -40°, 0.0
2: H23-N1-C2-N3 -12°; C4-C5-S6-O7 24°; C5-S6-C9-C10 -26°; S6 on C9 axial; C10 on C9 equatorial; N15 on C16 equatorial, 3.3
3: H23-N1-C2-N3 11°; C4-C5-S6-O7 -145°; C5-S6-C9-C10 91°; S6 on C9 axial; C10 on C9 equatorial; N15 on C16 equatorial, 4.1
4: H23-N1-C2-N3 -170°; C4-C5-S6-O7 158°; C5-S6-C9-C10 147°; S6 on C9 axial; C10 on C9 equatorial; N15 on C16 equatorial; hydrogen bond N15-H···O7 2.25 Å, 6.3

CN(C[Si](C)(C)CF)c1ncsc1O[C@@H](CN)CCO

1: C1-N2-C3-Si4 154°; N2-C3-Si4-C5 168°; C3-Si4-C7-F8 -57°; C1-N2-C9-N10 117°; S12-C13-O14-C15 69°, 0.0
2: C1-N2-C3-Si4 159°; N2-C3-Si4-C5 174°; C3-Si4-C7-F8 -69°; C1-N2-C9-N10 113°; S12-C13-O14-C15 74°, 3.1
3: C1-N2-C3-Si4 -66°; N2-C3-Si4-C5 -166°; C3-Si4-C7-F8 -86°; C1-N2-C9-N10 -10°; S12-C13-O14-C15 123°, 5.2
4: C1-N2-C3-Si4 177°; N2-C3-Si4-C5 74°; C3-Si4-C7-F8 -172°; C1-N2-C9-N10 65°; S12-C13-O14-C15 -115°, 7.0
5: C1-N2-C3-Si4 90°; N2-C3-Si4-C5 -47°; C3-Si4-C7-F8 63°; C1-N2-C9-N10 122°; S12-C13-O14-C15 69°, 14.8